Tautomers (calculated, gas phase, 298.15 K, machine-learned potential, ±0.7 kcal/mol):

| tautomer A | tautomer B | ΔH (A to B) (kcal/mol) | ΔG (A to B) (kcal/mol) | B at equilibrium (%) |
| --- | --- | --- | --- | --- |
| CP(C)c1ncnc(C(=O)NC2CCNC2)c1[Si](C)(C)C | CP(C)c1ncnc(C(O)=NC2CCNC2)c1[Si](C)(C)C | 11.5 | 12.2 | <1 |
| CC#Cc1cc(C(N)=O)on1 | CC#Cc1cc(C(=N)O)on1 | 12.2 | 12.7 | <1 |